**Geometry (computed, gas phase, Å, at the energy minimum)**

**CC(=O)C(=O)C(=O)P(C)C, C6H9O3P**

19
CC(=O)C(=O)C(=O)P(C)C C6H9O3P
C 2.4824 -0.2303 2.4632
C 1.5917 0.2453 1.3625
O 1.6282 1.3397 0.8498
C 0.4720 -0.6906 0.9027
O -0.1864 -1.3319 1.6863
C 0.2087 -0.7326 -0.6042
O 1.1695 -0.8784 -1.3305
P -1.5460 -0.7444 -1.1714
C -2.1564 0.6793 -0.1787
C -1.2508 0.0336 -2.8021
H 3.0670 -1.0780 2.1038
H 1.8749 -0.5871 3.2936
H 3.1419 0.5710 2.7795
H -3.1392 0.9536 -0.5595
H -2.2723 0.3770 0.8601
H -1.4983 1.5454 -0.2394
H -0.6429 -0.6388 -3.4033
H -2.2072 0.1779 -3.3016
H -0.7367 0.9892 -2.7106

Rotational constants (GHz): 2.071, 0.714, 0.669

**CC(=O)C(=O)C(=O)[N+](=O)[O-], C4H3NO5**

13
CC(=O)C(=O)C(=O)[N+](=O)[O-] C4H3NO5
C -1.1452 -0.4306 1.8111
C -0.7244 -0.4492 0.3837
O -0.7741 -1.3944 -0.3709
C -0.1977 0.8455 -0.2231
O -0.3532 1.9453 0.2291
C 0.4751 0.6364 -1.5913
O 0.1478 1.0490 -2.6430
N 1.7862 -0.1498 -1.4247
O 2.1236 -0.2771 -0.2507
O 2.3622 -0.5410 -2.4087
H -1.6074 -1.3766 2.0712
H -1.8273 0.4001 1.9852
H -0.2656 -0.2576 2.4323

Rotational constants (GHz): 2.182, 1.074, 0.941

**CC(=O)C(=O)C(F)(F)F, C4H3F3O2**

12
CC(=O)C(=O)C(F)(F)F C4H3F3O2
C 0.0028 0.3860 -1.9662
C 0.1089 0.6314 -0.4942
O 0.3394 1.6980 0.0201
C -0.0962 -0.6025 0.3964
O -0.3174 -1.6911 -0.0583
C -0.0093 -0.3868 1.9253
F -0.2069 -1.5298 2.5615
F 1.1898 0.0793 2.2623
F -0.9372 0.4802 2.3216
H -0.9735 -0.0347 -2.2030
H 0.7447 -0.3509 -2.2713
H 0.1550 1.3209 -2.4943

Rotational constants (GHz): 2.747, 1.305, 1.055

**CC(=O)C(=O)C(N)=O, C4H5NO3**

13
CC(=O)C(=O)C(N)=O C4H5NO3
C 1.0061 -0.1926 -2.0024
C -0.2589 -0.2032 -1.2070
O -1.3134 -0.6678 -1.5669
C -0.2480 0.5070 0.1457
O -0.1356 1.7074 0.2286
C -0.4138 -0.3870 1.3735
N -0.7740 0.2854 2.4805
O -0.1820 -1.5755 1.2861
H 1.3698 0.8304 -2.0942
H 1.7636 -0.7670 -1.4674
H 0.8316 -0.6271 -2.9814
H -0.8190 -0.1974 3.3586
H -0.8264 1.2874 2.4463

Rotational constants (GHz): 3.423, 1.571, 1.322